Calculated positions (Å) and forces (eV/Å, ±0.009), one bond to hydrogen stretched or pressed. Atoms in the order of the SMILES, hydrogens last

| molecule | bond | relaxed length (Å) | length (Å) | force on H, away from its neighbour (eV/Å) | energy above the relaxed shape (eV) |
| --- | --- | --- | --- | --- | --- |
| C#CC[C@@H]1C=C1CC#N | C3–H12 | 1.09 | 1.31 | -3.83 | 0.52 |

C#CC[C@@H]1C=C1CC#N

atom x y z Fx Fy Fz
C1 0.02 0.20 3.22 -0.03 0.02 0.03
C2 0.66 -0.14 2.25 0.21 -0.19 -0.10
C3 1.39 -0.54 1.05 2.09 -2.27 0.83
C4 0.45 -1.08 -0.02 0.12 -0.18 0.07
C5 0.72 -0.83 -1.48 -0.01 0.00 0.03
C6 -0.25 -0.14 -0.95 0.03 0.04 0.02
C7 -1.34 0.85 -1.06 0.00 0.02 0.02
C8 -1.46 1.39 -2.41 0.00 0.00 0.02
N9 -1.54 1.81 -3.48 0.00 0.01 -0.02
H10 -0.52 0.49 4.08 0.00 0.00 -0.01
H11 1.94 0.31 0.65 0.14 -0.15 0.05
H12 2.27 -1.46 1.37 -2.56 2.70 -0.92
H13 -0.06 -2.00 0.27 0.01 0.02 0.00
H14 1.31 -1.08 -2.34 0.00 -0.01 0.00
H15 -1.16 1.67 -0.36 0.00 -0.01 -0.01
H16 -2.29 0.39 -0.77 0.00 0.00 0.00